**Conformers (calculated, isolated molecules, atoms numbered as in the SMILES, hydrogens last, ±0.4 kJ/mol)**

NC(=O)[C@@H]1C(=O)NC(=O)[C@H]1c1ccc(N)cc1

{"conformer": "1", "shape": "H18-N1-C2-O3 -165°; N1-C2-C4-C5 -47°; C8-C10-C11-C12 -156°; C13-C14-N15-H25 156°; hydrogen bond N1-H···O6 2.08 Å", "delta_e_kj_per_mol": 0.00}
{"conformer": "2", "shape": "H18-N1-C2-O3 -164°; N1-C2-C4-C5 -48°; C8-C10-C11-C12 -154°; C13-C14-N15-H25 -157°; hydrogen bond N1-H···O6 2.09 Å", "delta_e_kj_per_mol": 0.59}

NC(=O)[C@@H]1C(=O)NC(=O)[C@@H]1c1cccs1

{"conformer": "1", "shape": "H16-N1-C2-O3 177°; N1-C2-C4-C5 -16°; C8-C10-C11-C12 123°; hydrogen bond N1-H···O6 2.02 Å", "delta_e_kj_per_mol": 0.00}
{"conformer": "2", "shape": "H16-N1-C2-O3 176°; N1-C2-C4-C5 -15°; C8-C10-C11-C12 -66°; hydrogen bond N1-H···O6 2.02 Å", "delta_e_kj_per_mol": 0.90}
{"conformer": "3", "shape": "H16-N1-C2-O3 8°; N1-C2-C4-C5 -140°; C8-C10-C11-C12 -32°", "delta_e_kj_per_mol": 7.21}

NC(=O)[C@@H]1C(=O)NC(=O)[C@H]1c1cccs1

{"conformer": "1", "shape": "H16-N1-C2-O3 -165°; N1-C2-C4-C5 -46°; C8-C10-C11-C12 6°; hydrogen bond N1-H···O6 2.09 Å", "delta_e_kj_per_mol": 0.00}
{"conformer": "2", "shape": "H16-N1-C2-O3 -164°; N1-C2-C4-C5 -50°; C8-C10-C11-C12 -132°; hydrogen bond N1-H···O6 2.11 Å", "delta_e_kj_per_mol": 1.23}
{"conformer": "3", "shape": "H16-N1-C2-O3 -163°; N1-C2-C4-C5 -51°; C8-C10-C11-C12 -126°; hydrogen bond N1-H···O6 2.12 Å", "delta_e_kj_per_mol": 1.31}

N[C@@H]1C(=O)NC(=O)[C@H]1B(O)O

{"conformer": "1", "shape": "H12-N1-C2-C3 -48°; C6-C8-B9-O10 -26°; C8-B9-O10-H17 4°; C8-B9-O11-H18 179°; hydrogen bond O10-H···O7 2.02 Å", "delta_e_kj_per_mol": 0.00}
{"conformer": "2", "shape": "H12-N1-C2-C3 -61°; C6-C8-B9-O10 146°; C8-B9-O10-H17 179°; C8-B9-O11-H18 6°; hydrogen bond O11-H···O7 2.03 Å", "delta_e_kj_per_mol": 5.67}
{"conformer": "3", "shape": "H12-N1-C2-C3 -59°; C6-C8-B9-O10 77°; C8-B9-O10-H17 -179°; C8-B9-O11-H18 177°", "delta_e_kj_per_mol": 31.90}
{"conformer": "4", "shape": "H12-N1-C2-C3 -160°; C6-C8-B9-O10 80°; C8-B9-O10-H17 -178°; C8-B9-O11-H18 176°", "delta_e_kj_per_mol": 34.34}

N[C@@H]1C(=O)NC(=O)[C@H]1C(=O)O

{"conformer": "1", "shape": "H12-N1-C2-C3 -46°; C6-C8-C9-O10 148°; C8-C9-O11-H17 10°; hydrogen bond O11-H···O7 1.87 Å", "delta_e_kj_per_mol": 0.00}
{"conformer": "2", "shape": "H12-N1-C2-C3 -154°; C6-C8-C9-O10 93°; C8-C9-O11-H17 177°", "delta_e_kj_per_mol": 7.21}
{"conformer": "3", "shape": "H12-N1-C2-C3 -70°; C6-C8-C9-O10 137°; C8-C9-O11-H17 13°; hydrogen bond O11-H···O7 1.90 Å", "delta_e_kj_per_mol": 10.45}
{"conformer": "4", "shape": "H12-N1-C2-C3 63°; C6-C8-C9-O10 149°; C8-C9-O11-H17 10°; hydrogen bond O11-H···O7 1.85 Å", "delta_e_kj_per_mol": 13.05}

N[C@@H]1C(=O)NC(=O)[C@H]1C=O

{"conformer": "1", "shape": "H11-N1-C2-C3 -42°; C6-C8-C9-O10 134°", "delta_e_kj_per_mol": 0.00}
{"conformer": "2", "shape": "H11-N1-C2-C3 52°; C6-C8-C9-O10 119°", "delta_e_kj_per_mol": 4.51}
{"conformer": "3", "shape": "H11-N1-C2-C3 67°; C6-C8-C9-O10 132°", "delta_e_kj_per_mol": 14.18}